Bond strengths (calculated, gas phase, 298.15 K, from a machine-learned potential, ±0.5 kcal/mol)

**NCC1CCC(O)C1**

bond: radicals formed, bond dissociation enthalpy (kcal/mol)
- C-C: [CH2]N + OC1C[CH]CC1, 82.1
- C-N: [NH2] (amino radical) + [CH2]C1CCC(O)C1, 88.3
- C-H: N[CH]C1CCC(O)C1 + [H] (hydrogen atom), 94.6
- C-O: NCC1C[CH]CC1 + [OH] (hydroxyl radical), 96.0
- C-H: NCC1[CH]CC(O)C1 + [H] (hydrogen atom), 96.2
- C-H: NCC1CC[C](O)C1 + [H] (hydrogen atom), 96.9
- C-H: NCC1C[CH]C(O)C1 + [H] (hydrogen atom), 97.6
- C-H: NC[C]1CCC(O)C1 + [H] (hydrogen atom), 97.7
- C-H: NCC1[CH]C(O)CC1 + [H] (hydrogen atom), 98.6
- N-H: [NH]CC1CCC(O)C1 + [H] (hydrogen atom), 99.1
- O-H: NCC1CCC([O])C1 + [H] (hydrogen atom), 107.4

**NCC1CCC([SiH3])C1**

- C-C: [CH2]N + [SiH3]C1C[CH]CC1, 78.8
- C-Si: NCC1C[CH]CC1 + [SiH3], 80.8
- C-N: [NH2] (amino radical) + [CH2]C1CCC([SiH3])C1, 85.3
- C-H: N[CH]C1CCC([SiH3])C1 + [H] (hydrogen atom), 91.8
- C-H: NCC1CC[C]([SiH3])C1 + [H] (hydrogen atom), 91.9
- Si-H: NCC1CCC([SiH2])C1 + [H] (hydrogen atom), 92.4
- C-H: NCC1C[CH]C([SiH3])C1 + [H] (hydrogen atom), 95.1
- C-H: NCC1[CH]C([SiH3])CC1 + [H] (hydrogen atom), 95.4
- C-H: NC[C]1CCC([SiH3])C1 + [H] (hydrogen atom), 95.5
- C-H: NCC1[CH]CC([SiH3])C1 + [H] (hydrogen atom), 96.5
- N-H: [NH]CC1CCC([SiH3])C1 + [H] (hydrogen atom), 99.5

**NCC1CCC(c2ccccc2)C1**

- C-C: [CH2]N + [CH]1CCC(c2ccccc2)C1, 78.8
- C-H: NCC1CC[C](c2ccccc2)C1 + [H] (hydrogen atom), 83.0
- C-N: [NH2] (amino radical) + [CH2]C1CCC(c2ccccc2)C1, 85.5
- C-H: N[CH]C1CCC(c2ccccc2)C1 + [H] (hydrogen atom), 92.3
- C-H: NC[C]1CCC(c2ccccc2)C1 + [H] (hydrogen atom), 95.3
- C-H: NCC1C[CH]C(c2ccccc2)C1 + [H] (hydrogen atom), 96.2
- C-H: NCC1[CH]C(c2ccccc2)CC1 + [H] (hydrogen atom), 96.4
- C-H: NCC1[CH]CC(c2ccccc2)C1 + [H] (hydrogen atom), 97.3
- C-C: NCC1C[CH]CC1 + [c]1ccccc1 (phenyl radical), 99.2
- N-H: [NH]CC1CCC(c2ccccc2)C1 + [H] (hydrogen atom), 99.6
- C-H: NCC1CCC(c2[c]cccc2)C1 + [H] (hydrogen atom), 111.8
- C-H: NCC1CCC(c2c[c]ccc2)C1 + [H] (hydrogen atom), 112.3
- C-H: NCC1CCC(c2cc[c]cc2)C1 + [H] (hydrogen atom), 113.0

**NCC1CCCC1 (aminomethylcyclopentane)**

- C-C: [CH2]N + [CH]1CCCC1, 78.6
- C-N: [NH2] (amino radical) + [CH2]C1CCCC1, 85.3
- C-H: N[CH]C1CCCC1 + [H] (hydrogen atom), 92.1
- C-H: NC[C]1CCCC1 + [H] (hydrogen atom), 95.3
- C-H: NCC1C[CH]CC1 + [H] (hydrogen atom), 96.1
- C-H: NCC1[CH]CCC1 + [H] (hydrogen atom), 96.4
- N-H: [NH]CC1CCCC1 + [H] (hydrogen atom), 99.5

**Nc1ccc(C2CCC(C(F)(F)F)C2)cc1**

- C-H: Nc1ccc([C]2CCC(C(F)(F)F)C2)cc1 + [H] (hydrogen atom), 83.6
- N-H: [NH]c1ccc(C2CCC(C(F)(F)F)C2)cc1 + [H] (hydrogen atom), 90.4
- C-H: Nc1ccc(C2[CH]CC(C(F)(F)F)C2)cc1 + [H] (hydrogen atom), 97.2
- C-H: Nc1ccc(C2C[CH]C(C(F)(F)F)C2)cc1 + [H] (hydrogen atom), 97.6
- C-H: Nc1ccc(C2[CH]C(C(F)(F)F)CC2)cc1 + [H] (hydrogen atom), 97.7
- C-H: Nc1ccc(C2CC[C](C(F)(F)F)C2)cc1 + [H] (hydrogen atom), 97.8
- C-C: Nc1ccc(C2C[CH]CC2)cc1 + F[C](F)F, 99.2
- C-C: Nc1cc[c]cc1 + FC(F)(F)C1C[CH]CC1, 100.8
- C-N: [NH2] (amino radical) + FC(F)(F)C1CCC(c2cc[c]cc2)C1, 104.2
- C-H: Nc1c[c]c(C2CCC(C(F)(F)F)C2)cc1 + [H] (hydrogen atom), 111.8
- C-H: Nc1[c]cc(C2CCC(C(F)(F)F)C2)cc1 + [H] (hydrogen atom), 113.1
- C-F: Nc1ccc(C2CCC([C](F)F)C2)cc1 + [F] (fluorine atom), 128.2

**Nc1ccc(C2CCC(CC(=O)O)C2)cc1**

- C-H: Nc1ccc([C]2CCC(CC(=O)O)C2)cc1 + [H] (hydrogen atom), 82.4
- C-C: Nc1ccc(C2C[CH]CC2)cc1 + [CH2]C(=O)O, 82.9
- N-H: [NH]c1ccc(C2CCC(CC(=O)O)C2)cc1 + [H] (hydrogen atom), 89.7
- C-C: [CH2]C1CCC(c2ccc(N)cc2)C1 + O=[C]O, 93.2
- C-H: Nc1ccc(C2CCC([CH]C(=O)O)C2)cc1 + [H] (hydrogen atom), 93.6
- C-H: Nc1ccc(C2CC[C](CC(=O)O)C2)cc1 + [H] (hydrogen atom), 94.9
- C-H: Nc1ccc(C2[CH]CC(CC(=O)O)C2)cc1 + [H] (hydrogen atom), 96.1
- C-H: Nc1ccc(C2[CH]C(CC(=O)O)CC2)cc1 + [H] (hydrogen atom), 96.3
- C-H: Nc1ccc(C2C[CH]C(CC(=O)O)C2)cc1 + [H] (hydrogen atom), 96.4
- C-C: Nc1cc[c]cc1 + O=C(O)CC1C[CH]CC1, 99.7
- C-N: [NH2] (amino radical) + O=C(O)CC1CCC(c2cc[c]cc2)C1, 103.8
- C-O: Nc1ccc(C2CCC(C[C]=O)C2)cc1 + [OH] (hydroxyl radical), 109.3
- O-H: Nc1ccc(C2CCC(CC([O])=O)C2)cc1 + [H] (hydrogen atom), 109.4
- C-H: Nc1c[c]c(C2CCC(CC(=O)O)C2)cc1 + [H] (hydrogen atom), 111.7
- C-H: Nc1[c]cc(C2CCC(CC(=O)O)C2)cc1 + [H] (hydrogen atom), 112.9